Calculated enthalpies of isomers (gas phase, 298.15 K, ±0.03 eV)

**C11H9NO2S**

{"isomer": "C#Cc1cccc2cc(S(C)(=O)=O)[nH]c12", "enthalpy_above_the_lowest_of_these_ev": 2.380}
{"isomer": "O=C(Cc1cccs1)/N=C/c1ccco1", "enthalpy_above_the_lowest_of_these_ev": 1.799}
{"isomer": "COC(=O)c1cccc2ccc(S)nc12", "enthalpy_above_the_lowest_of_these_ev": 0.261}
{"isomer": "CC(=O)Oc1ccc2ccc(S)nc2c1", "enthalpy_above_the_lowest_of_these_ev": 0.052}
{"isomer": "O=C(O)c1nc(Cc2ccccc2)cs1", "enthalpy_above_the_lowest_of_these_ev": 0.023}
{"isomer": "CC(=O)Oc1ccc2ccc(S)cc2n1", "enthalpy_above_the_lowest_of_these_ev": 0.000}

**C6H6F2N2O2S**

{"isomer": "CS(=O)(=O)c1nnccc1C(F)F", "enthalpy_above_the_lowest_of_these_ev": 1.485}
{"isomer": "CC(=O)[C@H](O)c1nsnc1C(F)F", "enthalpy_above_the_lowest_of_these_ev": 0.000}

**C12H12N2O**

{"isomer": "Nc1ccc([C@H]2N[C@H]2c2ccco2)cc1", "enthalpy_above_the_lowest_of_these_ev": 2.468}
{"isomer": "COc1cnc(Cc2ccccc2)cn1", "enthalpy_above_the_lowest_of_these_ev": 1.349}
{"isomer": "CC(=O)CC(=N)Cc1ccc(C#N)cc1", "enthalpy_above_the_lowest_of_these_ev": 1.318}
{"isomer": "NCc1cccc2ccc(C(N)=O)cc12", "enthalpy_above_the_lowest_of_these_ev": 0.000}